# Geometry of NCC/N=C\C(N)=O, C4H9N3O, calculated (isolated molecules, Å, at the energy minimum)

Rotational constants (GHz): 3.743, 1.377, 1.160

17
C4H9N3O
H -0.711 0.532 1.114
H -0.972 -1.841 1.518
H 0.763 -2.123 1.352
H 2.136 1.552 -0.874
C 1.230 1.213 -0.378
N -0.302 -1.682 -0.451
C -0.074 -1.521 0.991
C 0.185 -0.059 1.318
H -1.853 1.545 -1.658
H 0.590 -1.670 -0.930
C -0.015 1.902 -0.900
N 1.356 0.393 0.584
N -1.028 1.103 -1.292
H -0.714 -2.585 -0.640
H -0.989 0.099 -1.149
O -0.019 3.118 -0.985
H 0.418 0.025 2.379